Calculated geometry and vibrations (gas phase, Å, at the energy minimum)

**C[P@](CCS[C@@]12CCCS[C@@H]1CCOCC2)Cc1nnc[nH]1, C15H26N3OPS2**

48
C[P@](CCS[C@@]12CCCS[C@@H]1CCOCC2)Cc1nnc[nH]1
H -1.5617 -2.0463 0.3489
C -0.5195 1.9745 -1.7022
H 0.3589 2.1544 -1.0767
H -2.4527 -3.2862 3.9218
H 2.0749 1.3766 -4.4052
H 0.1430 2.1836 1.7595
H 1.2480 4.0030 -2.7380
H 0.5878 2.1114 4.0586
H 0.6506 -2.5822 2.3443
H 1.0673 0.3901 0.1501
N 0.6867 -1.0842 -3.9465
H -2.9026 -1.3896 2.3325
H 1.8902 2.0456 1.7006
C 1.5901 1.2079 -3.4410
H 0.2650 -3.7225 1.0492
N 1.5117 -2.2137 -2.2608
O -1.2198 -3.4705 2.3655
H 0.1338 -0.8337 -4.7472
C -0.5830 -0.3620 1.3091
C 0.7637 -2.2941 -3.3254
C -0.1317 -2.9075 1.6515
C 0.8254 0.2385 1.2027
H -0.5339 -0.1888 -1.4367
H -2.6963 -0.9549 4.0249
N 1.9438 -0.8994 -2.1664
H 0.2714 -3.1812 -3.6808
P -0.0590 2.0632 -3.4878
C 1.0276 1.2775 3.5137
C -1.6456 -2.7088 3.4732
H -1.2134 2.7998 -1.5235
H -1.6025 0.7141 2.8678
H 2.2268 1.6243 -2.6598
H 0.1056 -1.7788 -0.1387
H 2.0563 1.1608 3.8526
H -2.0665 0.4936 -1.9557
C 0.9792 1.5246 1.9988
S -1.8070 0.6759 0.3933
S 0.2098 -0.2668 4.0030
H -0.8374 -2.6373 4.2106
H -0.2957 4.4739 -3.4761
C -1.2003 0.6641 -1.3161
C -1.1251 -0.2638 2.7627
H 1.5388 -0.5074 1.5645
C -0.5704 -1.7808 0.7191
C 0.5503 3.7921 -3.5494
C -2.1699 -1.3172 3.1392
H 1.0464 3.9729 -4.5022
C 1.4407 -0.2441 -3.1816

Frequencies (harmonic, cm-1): 16, 28, 35, 44, 62, 77, 85, 99, 116, 126, 138, 144, 182, 203, 207, 210, 232, 244, 264, 281, 307, 310, 344, 353, 356, 364, 377, 394, 405, 443, 517, 535, 549, 567, 656, 674, 680, 698, 701, 711, 719, 733, 743, 757, 768, 802, 818, 829, 837, 842, 870, 902, 908, 913, 916, 942, 965, 967, 983, 996, 1025, 1028, 1040, 1047, 1068, 1075, 1091, 1108, 1110, 1122, 1140, 1151, 1160, 1177, 1179, 1205, 1226, 1230, 1242, 1246, 1273, 1278, 1292, 1306, 1308, 1315, 1321, 1327, 1337, 1361, 1366, 1375, 1381, 1391, 1397, 1400, 1428, 1436, 1450, 1460, 1468, 1471, 1473, 1474, 1482, 1487, 1492, 1500, 1506, 1509, 1534, 1586, 3000, 3021, 3023, 3024, 3029, 3035, 3038, 3038, 3040, 3042, 3056, 3059, 3076, 3080, 3085, 3091, 3094, 3095, 3101, 3104, 3109, 3117, 3121, 3130, 3277, 3655
Zero-point energy: 254.9 kcal/mol
Entropy at 298.15 K (vibrations below 60 cm^-1 counted as 60): 668.3 J/(mol K)
Rotational constants (GHz): 0.363, 0.144, 0.124

**C[P@](CCS[C@H]1CC[C@H]2N[C@@H]3CC[C@H]3C[C@@H]2NC1)c1nnns1, C15H26N5PS2**

49
C[P@](CCS[C@H]1CC[C@H]2N[C@@H]3CC[C@H]3C[C@@H]2NC1)c1nnns1
C -0.0198 2.2973 -2.6959
H 0.9725 -2.6453 0.4822
N 0.7905 -1.6655 0.6447
H -1.0663 -1.0958 -0.1856
N 1.4195 -0.2534 -6.6579
C -0.4865 -1.1178 4.5200
H -1.6782 3.4534 -3.4507
H -2.5643 3.3284 -6.2725
C -0.1817 0.5882 -5.3730
S -0.9049 0.9720 -1.8372
H 1.2204 -3.0010 6.2888
H -0.8772 3.0091 -6.7594
C 0.4584 0.2766 -0.8559
H 0.8800 2.1929 -0.0006
H -0.2303 3.5023 -4.4565
C 0.3960 -2.6599 5.6687
H 1.4299 0.0435 2.7167
C 0.3611 -0.0849 2.5173
S 0.5270 -0.6272 -4.4096
H 0.4237 -0.6012 6.4319
C -0.0005 -1.1270 -0.4523
H -1.0919 0.8860 1.2424
N 0.4080 0.6517 -6.5477
H -0.0177 1.9516 2.1247
H -1.3771 -1.6941 4.2324
H -1.1818 -1.3425 6.6729
H 0.9126 1.8801 -3.0799
C -0.2987 -1.3151 6.0391
H 0.0861 -1.7795 -1.3212
H 0.2288 3.0953 -1.9973
H 1.3126 0.1886 -1.5319
H 1.7945 -2.8047 2.6000
C -0.8555 2.8513 -3.8424
N -0.3718 0.1263 3.7886
C 0.8554 1.1539 0.3301
C 0.7281 -2.0011 4.3121
C -1.8181 2.5552 -6.4561
H -2.1763 1.9154 -7.2596
H 1.6036 -1.3681 4.4771
N 1.6145 -0.9923 -5.6364
C 0.7733 -2.5794 2.9143
H 1.8760 0.8939 0.6159
H -0.3350 -3.4609 5.5579
H -0.9109 -1.6823 1.8899
P -1.6580 1.5688 -4.9218
C -0.0499 1.0223 1.5531
H 0.1879 -3.4990 2.8413
H -1.2855 0.5094 3.5791
C 0.1772 -1.5157 1.9601

Frequencies (harmonic, cm-1): 17, 20, 34, 39, 53, 72, 96, 110, 117, 148, 167, 177, 198, 202, 218, 224, 228, 246, 286, 300, 300, 324, 338, 362, 369, 394, 409, 414, 432, 464, 526, 530, 564, 574, 595, 624, 656, 657, 664, 688, 709, 716, 723, 751, 790, 800, 824, 832, 837, 872, 901, 905, 916, 920, 924, 929, 945, 955, 981, 1008, 1020, 1034, 1037, 1044, 1057, 1063, 1083, 1085, 1122, 1127, 1132, 1142, 1156, 1168, 1185, 1191, 1193, 1205, 1208, 1226, 1234, 1246, 1260, 1272, 1274, 1279, 1295, 1297, 1310, 1313, 1315, 1330, 1333, 1337, 1358, 1364, 1383, 1383, 1391, 1400, 1411, 1423, 1431, 1459, 1466, 1471, 1477, 1482, 1489, 1489, 1492, 1495, 1501, 1504, 1513, 2915, 2958, 2962, 3007, 3018, 3029, 3033, 3034, 3040, 3041, 3041, 3047, 3064, 3071, 3072, 3080, 3082, 3085, 3086, 3098, 3128, 3131, 3139, 3147, 3509, 3547
Zero-point energy: 259.3 kcal/mol
Entropy at 298.15 K (vibrations below 60 cm^-1 counted as 60): 662.8 J/(mol K)
Rotational constants (GHz): 0.584, 0.078, 0.072

**C[P@](CCS[C@H]1CC[C@H]2N[C@@H]3CC[C@@H]3C[C@H]2NC1)c1nnns1, C15H26N5PS2**

49
C[P@](CCS[C@H]1CC[C@H]2N[C@@H]3CC[C@@H]3C[C@H]2NC1)c1nnns1
C 0.9396 0.3445 -2.9131
N -0.4072 -1.2383 0.3657
C 0.9484 3.5911 -0.3055
C 0.1299 -3.1030 -1.7677
H 1.8418 -1.8502 -2.0564
N -2.7940 0.1381 2.3993
H -1.4643 4.3789 3.3091
H -0.6459 -0.3933 -1.8606
H 0.1992 4.5350 3.9190
H -0.9220 4.2952 0.5567
H 1.9264 3.2697 0.0536
H 1.0880 4.4075 -1.0135
C 1.8035 -0.2041 0.2398
H -0.8090 3.1830 4.4477
H 3.0743 1.3749 -0.3823
C 0.8370 -1.7544 -1.6364
C -1.2859 -2.3771 0.2146
H 0.0138 -3.9870 0.9847
N -1.6218 0.7474 2.7052
C -1.0466 -3.7653 0.8704
N -3.4735 0.6808 1.4616
H 1.7726 -0.0894 -3.4728
H 2.6053 -0.5309 0.9043
H 0.5234 4.9430 1.3109
H 0.7358 -3.8555 -1.2547
C -1.6225 -4.3864 -0.4251
N 0.1263 -0.7461 -2.4169
C 2.4576 0.6162 -0.8707
C -1.4098 1.8110 1.9551
H 1.4235 -2.3143 0.3214
H -0.3917 -0.9212 1.3275
C 0.0914 4.0374 0.8762
H -1.1596 -5.2974 -0.8007
H 0.0751 -3.3880 -2.8184
H -2.2992 -2.0528 0.4562
H 1.1795 0.4692 0.8291
H -1.9921 -2.6965 -1.8905
H -1.5570 -3.9671 1.8093
H 0.3426 0.9238 -3.6194
H 3.1548 -0.0018 -1.4452
C 0.9517 -1.4319 -0.1373
C 1.5341 1.3068 -1.8780
S -2.6886 2.0341 0.8639
H 2.1152 2.0515 -2.4304
C -1.2737 -3.0721 -1.1636
C -0.5707 3.8306 3.6061
H -2.6984 -4.5344 -0.3504
P 0.1041 2.7945 2.2441
S 0.1387 2.1944 -1.1215

Frequencies (harmonic, cm-1): 5, 13, 33, 40, 60, 71, 82, 108, 119, 129, 158, 174, 186, 211, 214, 219, 247, 279, 283, 298, 314, 318, 328, 376, 383, 398, 417, 422, 440, 473, 565, 574, 596, 626, 630, 661, 662, 667, 684, 699, 717, 724, 733, 755, 774, 788, 796, 840, 855, 865, 885, 898, 906, 909, 928, 932, 933, 944, 955, 966, 992, 1012, 1018, 1022, 1029, 1057, 1067, 1095, 1102, 1107, 1117, 1124, 1152, 1168, 1172, 1183, 1193, 1201, 1217, 1234, 1241, 1241, 1258, 1261, 1270, 1270, 1296, 1300, 1304, 1311, 1313, 1324, 1336, 1342, 1351, 1370, 1372, 1381, 1383, 1394, 1405, 1408, 1419, 1455, 1470, 1475, 1476, 1479, 1480, 1484, 1491, 1495, 1496, 1510, 1516, 2931, 3013, 3020, 3021, 3024, 3032, 3034, 3039, 3043, 3046, 3056, 3059, 3062, 3069, 3072, 3078, 3079, 3086, 3093, 3101, 3115, 3124, 3130, 3139, 3491, 3515
Zero-point energy: 259.3 kcal/mol
Entropy at 298.15 K (vibrations below 60 cm^-1 counted as 60): 659.0 J/(mol K)
Rotational constants (GHz): 0.303, 0.184, 0.138

**C[P@](CCS[C@H]1CC[C@@H]2N[C@@H]3CC[C@H]3C[C@H]2NC1)c1nnns1, C15H26N5PS2**

49
C[P@](CCS[C@H]1CC[C@@H]2N[C@@H]3CC[C@H]3C[C@H]2NC1)c1nnns1
N 1.5970 2.1063 2.6257
H -1.0837 -2.7027 -0.3616
H -1.0427 3.2601 6.0751
C -0.4025 2.8545 3.2120
H 0.5581 -1.6820 -3.9960
H -0.6438 0.5430 1.4875
N 1.2256 0.6076 -0.3842
H 3.9764 -2.0820 -4.7996
C -3.4161 1.2435 2.0418
C 1.4750 -0.5775 -1.1960
H -0.9954 1.5324 5.6650
H 3.1190 -2.1335 -2.4910
C 0.2205 -1.4401 -1.4841
H 0.0803 -1.8543 0.6320
H -2.2681 -0.5455 -0.8405
H 1.6005 0.4374 -3.1143
N 1.7367 3.3101 2.2131
N 0.6092 -2.7015 -2.1500
H -2.5070 2.2876 6.2304
H 1.5410 0.4923 0.5667
H 2.1434 -1.2191 -0.6139
H -2.3321 -1.0772 0.8295
C -1.1178 0.6564 0.5098
C 2.5047 -1.5264 -3.1640
C 2.2288 -0.2055 -2.4903
H -3.7924 0.2552 1.7789
H 2.4962 -1.2634 -5.3527
S 0.3485 4.1988 2.5050
P -2.0981 2.8702 3.9214
N 0.4043 1.8150 3.2056
C -2.6853 1.2051 3.3777
H -4.2743 1.9135 2.1015
C 2.9200 -1.9260 -4.5987
C -0.0598 1.2695 -0.4233
H 3.1222 0.3576 -2.2211
H -0.2337 -3.2417 -2.3149
H 1.4923 -3.5990 -5.2475
H -0.4286 1.2901 -1.4511
H -0.4219 -0.8584 -2.1677
H -3.3766 0.8716 4.1575
C -0.5870 -1.7390 -0.2262
H 2.5737 -3.9702 -3.8760
C -1.6038 2.4353 5.6391
C -1.6623 -0.6904 0.0585
H -1.8491 0.5045 3.3641
C 2.0198 -3.1864 -4.3908
S -2.4303 1.9080 0.6808
C 1.2339 -2.3158 -3.3961
H 0.0852 2.3123 -0.1271

Frequencies (harmonic, cm-1): 20, 26, 31, 45, 62, 78, 92, 113, 133, 144, 163, 178, 187, 217, 230, 246, 252, 266, 290, 293, 298, 317, 342, 371, 385, 399, 413, 425, 435, 447, 498, 510, 543, 563, 573, 629, 635, 658, 669, 676, 689, 712, 734, 781, 796, 808, 822, 828, 848, 857, 897, 908, 909, 919, 923, 933, 938, 951, 976, 1002, 1015, 1021, 1029, 1044, 1056, 1066, 1094, 1098, 1105, 1111, 1138, 1149, 1163, 1173, 1177, 1192, 1192, 1203, 1216, 1231, 1235, 1247, 1255, 1261, 1270, 1274, 1292, 1296, 1300, 1315, 1320, 1325, 1328, 1345, 1354, 1367, 1382, 1385, 1393, 1402, 1409, 1431, 1446, 1456, 1460, 1469, 1471, 1478, 1488, 1490, 1490, 1495, 1498, 1513, 1527, 2908, 2912, 3018, 3020, 3021, 3023, 3026, 3026, 3034, 3036, 3050, 3053, 3066, 3067, 3069, 3071, 3078, 3088, 3093, 3106, 3127, 3129, 3134, 3138, 3481, 3570
Zero-point energy: 259.3 kcal/mol
Entropy at 298.15 K (vibrations below 60 cm^-1 counted as 60): 658.5 J/(mol K)
Rotational constants (GHz): 0.457, 0.104, 0.093

**C[P@](CCSc1oc(CO)nc1B(O)O)c1ccnnn1, C10H14BN4O4PS**

35
C[P@](CCSc1oc(CO)nc1B(O)O)c1ccnnn1
O -0.8826 0.1708 -2.2205
C 0.9109 1.2003 -1.4125
C 0.2575 -0.4968 -2.5483
P -1.0406 0.6789 2.0133
C -2.8284 1.4423 -0.0725
N 1.3376 0.0730 -2.1266
H -2.4681 -0.1118 3.8029
H 1.9234 0.7895 2.3976
H -0.5462 -1.7464 -4.0699
O 1.5768 3.0215 0.2778
H -1.9611 -0.5335 0.1100
N 2.3544 -1.9332 0.4706
C 1.6781 -0.0627 1.7799
C 0.3737 -0.3436 1.4014
H -3.5303 1.0961 -0.8284
N 1.0965 -2.1382 0.1349
H -3.3376 2.1791 0.5499
C -0.4482 1.2374 -1.4846
O 3.2591 1.7794 -0.7393
S -1.5529 2.4369 -0.9088
H 3.3846 1.0676 -1.3742
H 1.1245 -2.0904 -3.5819
B 1.9368 2.0598 -0.6092
H 0.1513 -2.8435 -1.5695
C 2.6470 -0.9122 1.2827
O -0.4104 -2.7953 -2.3570
C 0.1302 -1.8217 -3.2210
H 0.6227 3.1336 0.3322
H -1.7183 -1.4894 2.9608
H -3.1894 -0.1433 1.2957
N 0.1158 -1.3806 0.5915
H -0.7796 -0.5165 4.1161
C -1.5510 -0.4846 3.3481
C -2.3330 0.2636 0.7532
H 3.6967 -0.7857 1.5057

Frequencies (harmonic, cm-1): 18, 45, 59, 71, 78, 91, 96, 102, 114, 130, 135, 163, 180, 204, 216, 219, 228, 250, 282, 320, 325, 331, 341, 394, 434, 446, 494, 506, 544, 599, 604, 620, 625, 641, 667, 672, 687, 711, 720, 741, 745, 797, 801, 803, 861, 912, 918, 927, 957, 980, 998, 1012, 1012, 1023, 1043, 1071, 1080, 1097, 1102, 1148, 1152, 1157, 1183, 1205, 1217, 1228, 1303, 1311, 1319, 1324, 1338, 1380, 1382, 1406, 1463, 1464, 1468, 1472, 1476, 1478, 1500, 1557, 1586, 1588, 1611, 3032, 3043, 3054, 3058, 3106, 3118, 3118, 3126, 3130, 3198, 3212, 3675, 3796, 3817
Zero-point energy: 162.2 kcal/mol
Entropy at 298.15 K (vibrations below 60 cm^-1 counted as 60): 630.8 J/(mol K)
Rotational constants (GHz): 0.307, 0.278, 0.262

**C[P@](CCl)N(C(=O)O)N(C(=O)O)c1nsc(C(F)(F)F)n1, C7H7ClF3N4O4PS**

28
C[P@](CCl)N(C(=O)O)N(C(=O)O)c1nsc(C(F)(F)F)n1
Cl 2.7057 -3.8756 -1.8864
O 0.2479 1.8003 -1.7862
S -0.4194 1.9500 2.7614
F -2.8323 2.7514 4.2053
C 1.7942 -2.3527 -2.0924
N 0.1666 1.1196 1.4765
H 2.3317 1.4912 -2.6445
N -0.6779 -0.1439 -0.3115
C 0.9555 0.8492 -1.5883
C -3.2270 2.0302 3.1547
H -2.9858 -0.0361 0.0434
O -2.9241 -0.5714 -0.7728
C -0.8611 0.6160 0.8254
H 3.5996 -0.5773 -0.6544
H 2.4044 -1.6768 -2.6825
F -4.0264 2.7811 2.4084
P 1.4343 -1.7278 -0.4002
O -1.3368 -1.2955 -2.1491
H 2.9699 -0.5488 1.0113
C 3.0866 -1.1514 0.1118
F -3.9259 0.9930 3.5988
N -2.1228 0.8432 1.2957
O 2.1839 0.6994 -2.1146
C -2.0246 1.5768 2.3722
N 0.6210 -0.2237 -0.7802
H 3.6720 -2.0356 0.3604
H 0.8614 -2.5747 -2.6015
C -1.6707 -0.7100 -1.1607

Frequencies (harmonic, cm-1): 20, 21, 35, 45, 56, 72, 76, 94, 103, 108, 130, 133, 158, 173, 203, 227, 235, 247, 292, 312, 353, 356, 368, 425, 450, 454, 485, 494, 523, 540, 571, 643, 664, 696, 707, 714, 725, 736, 749, 773, 780, 783, 791, 815, 854, 863, 900, 937, 946, 1077, 1094, 1127, 1153, 1185, 1220, 1228, 1230, 1247, 1282, 1322, 1325, 1403, 1420, 1461, 1465, 1468, 1479, 1522, 1584, 1812, 1852, 3048, 3101, 3136, 3159, 3179, 3473, 3798
Zero-point energy: 106.8 kcal/mol
Entropy at 298.15 K (vibrations below 60 cm^-1 counted as 60): 645.4 J/(mol K)
Rotational constants (GHz): 0.506, 0.121, 0.117